Computed enthalpies of isomers (gas phase, 298.15 K):

C4H7NO3 (±0.008 eV):

isomer,ΔH relative to the lowest isomer listed (eV)
N[C@@H]1C[C@H](O)C(=O)O1,0.000
N[C@@H]1C[C@@H](O)C(=O)O1,0.068

C12H25N3O5SSi (±0.014 eV):

isomer,ΔH relative to the lowest isomer listed (eV)
CN[C@@]1([Si](C)(C)C)[C@@H]2CN[C@H](S(=O)(=O)NC(=O)O)[C@@H](C)[C@@]21O,0.000
CN[C@@]1([Si](C)(C)C)[C@@H]2CN[C@H](S(=O)(=O)NC(=O)O)[C@H](C)[C@@]21O,0.228
CN[C@@]1([Si](C)(C)C)[C@@H]2CN[C@H](S(=O)(=O)NC(=O)O)[C@H](C)[C@]21O,1.294

C6H9NOS (±0.018 eV):

isomer,ΔH relative to the lowest isomer listed (eV)
CSc1cocc1CN,0.513
CSc1ccc(CO)[nH]1,0.000
CN(C)c1cocc1S,0.917

C3H7ClN2 (±0.007 eV):

isomer,ΔH relative to the lowest isomer listed (eV)
NCC/N=C\Cl,0.000
NCC/N=C/Cl,0.084

C5H11BClNO3 (±0.02 eV):

isomer,ΔH relative to the lowest isomer listed (eV)
CO/C(CCCl)=N/CB(O)O,0.000
N[C@@H]1[C@@H](C[C@H](O)Cl)[C@@H]1B(O)O,0.058

C8H9NO (±0.009 eV):

isomer,ΔH relative to the lowest isomer listed (eV)
O/C=C\Cc1ccncc1,0.012
O/C=C/Cc1ccncc1,0.000